Bonds broken and formed (calculated, isolated molecules, 298.15 K, bond dissociation enthalpies in kJ/mol, from a machine-learned potential, ±1.9 kJ/mol)

OCC1COO1 + F -> FCC1COO1 + O: ΔH 10.5 kJ/mol
  broken: C-O in OCC1COO1 397.5, F-H in F 570.3
  formed: C-F in FCC1COO1 460.9, O-H in O 496.4

CC(=O)NC(C)CBr + [H][H] -> CCCBr + CC(N)=O: ΔH -41.5 kJ/mol
  broken: C-N in CC(=O)NC(C)CBr 390.2, H-H in [H][H] 435.4
  formed: C-H in CCCBr 400.2, N-H in CC(N)=O 466.9

CC(=S)OCS(C)(=O)=O + O -> CS(=O)(=O)COO + CC=S: ΔH 308.6 kJ/mol
  broken: O-C in CC(=S)OCS(C)(=O)=O 393.2, O-H in O 496.4
  formed: O-O in CS(=O)(=O)COO 197.9, C-H in CC=S 383.1

CC(=O)NC1C=N1 + Cl -> CCl + O=CNC1C=N1: ΔH 57.7 kJ/mol
  broken: C-C in CC(=O)NC1C=N1 372.2, Cl-H in Cl 431.1
  formed: C-Cl in CCl 349.7, C-H in O=CNC1C=N1 395.9

C=CCC(=O)CC=O + Cl -> C=CCl + CC(=O)CC=O: ΔH 26.2 kJ/mol
  broken: C-C in C=CCC(=O)CC=O 392.2, Cl-H in Cl 431.1
  formed: C-Cl in C=CCl 396.0, C-H in CC(=O)CC=O 401.1